## Calculated geometry (gas phase, Å, at the energy minimum)

20
C9H10S
C 1.4211 0.6244 -0.3469
C -2.1037 -0.7313 0.2996
C -1.9445 -0.0089 -1.9851
H -2.6770 -1.1547 1.1139
C -0.7736 -0.3583 0.5262
H 1.3250 1.2021 2.2956
H -0.0398 0.7744 -2.5670
H -2.3869 0.1293 -2.9610
C -2.6869 -0.5593 -0.9440
H 3.1735 0.2998 0.8479
H -3.7159 -0.8509 -1.0989
H 2.0016 -0.2980 2.9345
H 1.4503 1.7021 -0.1593
H 2.2191 -1.1562 0.5749
H 1.9414 0.4623 -1.2914
C -0.6264 0.3549 -1.7589
S -0.1649 -0.6735 2.1499
C -0.0154 0.1924 -0.5129
C 2.1552 -0.0863 0.7792
C 1.4477 0.1358 2.1037

Structure: c1ccc2c(c1)CCCS2

32
C12H15N5
H 1.3876 -3.3742 0.3994
N -3.4152 0.6393 1.3703
C 3.2422 -2.4234 0.9000
N -0.7044 -0.0325 -0.6389
C -2.0258 -0.1362 -1.2198
H -0.6814 -1.9875 0.0558
H -0.0459 -1.8059 -1.5831
H -1.9994 -0.3105 -2.3079
C 1.9416 -2.4437 0.4188
H -2.4743 1.9880 -1.4540
H 2.0956 1.7946 -1.0534
H 3.7044 -3.3345 1.2522
H -2.5273 -0.9892 -0.7618
H -3.8903 0.9422 -1.2790
C 3.9465 -1.2224 0.9282
H -3.3423 0.9274 3.4650
C 1.3780 1.1960 -0.4901
H 1.0581 1.7895 0.3689
H 0.4641 0.4872 -2.3227
C 3.3404 -0.0600 0.4755
H 3.8849 0.8759 0.4956
N -2.2192 2.4576 0.9491
C -0.0743 -1.3416 -0.5804
C -3.0672 1.2692 2.4849
N -2.8720 1.4237 0.4559
H 4.9606 -1.1949 1.3007
C 1.3290 -1.2759 -0.0374
C 0.1608 0.9017 -1.3461
C 2.0320 -0.0722 -0.0117
N -2.3413 2.3792 2.2537
C -2.8645 1.1056 -0.9561
H -0.3811 1.8274 -1.5317

Structure: c1ccc2c(c1)CCN(CCn1ncnn1)C2

18
C8H9N
C 0.0738 1.7717 0.5457
C -0.3921 -0.5074 -0.1428
C 1.7730 -1.1478 -0.8227
N 1.6699 0.3174 -0.7343
H -3.0514 0.8017 1.4745
C -1.6601 -0.4407 0.4028
C 0.4660 0.5931 -0.0726
H 2.2326 -1.5640 0.0801
H -0.0272 -1.6005 -1.9499
H 2.4811 0.7806 -0.3572
H -2.3284 -1.2899 0.3486
H -1.5275 2.7332 1.5935
C -1.2047 1.8266 1.1010
H 2.3631 -1.4421 -1.6869
C 0.3083 -1.5989 -0.9104
C -2.0670 0.7371 1.0343
H 0.7361 2.6248 0.5970
H 0.1544 -2.5947 -0.5009

Structure: c1ccc2c(c1)CCN2

32
C13H17NS
C 2.2262 -2.1807 0.4098
H -1.6558 3.0126 1.8124
C -0.2447 -2.0212 0.6857
H 0.4478 1.7401 1.5623
C 1.0719 -1.4041 0.2915
C 0.0249 0.8703 -0.3505
H -0.8327 3.4418 0.3164
S -2.2519 1.7168 -1.6310
H -3.2037 1.5324 0.5585
C 2.4502 0.3783 -0.5599
H -0.8691 -2.3086 -1.3530
H -0.0595 -3.0640 0.9463
H -0.6510 -1.5379 1.5768
H 4.5552 -0.0030 -0.7161
H 2.1341 -3.1909 0.7880
H -0.9414 0.6611 1.5707
C -2.6232 2.2972 0.0441
C 3.5920 -0.4023 -0.4321
C -0.4354 1.4386 0.9969
H 4.3530 -2.3226 0.1635
N -1.9450 -0.6721 -0.5077
C -1.3113 -1.9806 -0.4005
C 3.4793 -1.6951 0.0587
C 1.1838 -0.0949 -0.2050
H -2.0981 -2.6889 -0.1409
H 2.5381 1.3866 -0.9447
H -3.2534 3.1752 -0.0910
H -0.7583 -0.0119 -2.1486
H -2.8177 -0.7614 -1.0112
C -1.1539 0.3432 -1.1859
C -1.3658 2.6369 0.8283
H 0.4153 1.7094 -0.9319

Structure: c1ccc2c(c1)CCN[C@H]1SCCC[C@@H]21

47
C18H27NO
H -4.0969 4.4967 -0.6062
H -0.3798 3.6424 -0.7508
C 0.2670 -1.3678 -1.0939
H 3.2649 -0.5438 -0.2102
C -0.2595 0.9443 -2.0386
H -0.9133 -3.2192 0.5128
H -1.9132 2.8019 -2.5297
H 2.1240 -2.3821 -1.4437
C 0.8006 0.0103 -1.4597
C -2.4661 2.0434 -1.9622
H -0.2301 3.6198 0.9892
C -3.1511 4.0135 -0.8485
C 0.6847 -3.8799 1.7928
H -0.4680 -1.2756 -0.2927
H -1.9621 0.2407 -0.9425
H -0.5548 -4.9392 0.3920
H -0.2466 1.3295 0.5999
H 0.0062 -3.8386 2.6465
O -3.4728 2.6787 -1.1984
C -1.4810 1.1994 -1.1503
H -2.6995 3.7922 1.2302
C 3.5090 -0.6356 1.9126
C -2.1940 4.1342 0.3242
C 1.9842 -2.0361 0.6450
C -1.1272 1.8332 0.1979
H -1.9767 5.1969 0.4614
H 1.9017 -2.8135 3.9406
C 1.6207 -2.6984 1.8215
H 1.2811 -4.7894 1.8946
C -0.0993 -3.9555 0.4967
C -0.8949 3.3466 0.1686
H -0.2589 -1.7820 -1.9619
H 0.2110 1.9051 -2.2703
H -2.7301 4.5216 -1.7249
H 1.6019 -0.1011 -2.1966
N 0.8265 -3.7597 -0.6140
C 3.1178 -1.2691 3.0882
C 1.3430 -2.3918 -0.6778
H -1.9369 1.6316 0.9014
C 2.9458 -1.0239 0.7055
H 0.3625 -3.9737 -1.4872
H 3.5442 -0.9733 4.0364
H -2.9729 1.4040 -2.6870
H 4.2510 0.1499 1.9359
C 2.1901 -2.2987 3.0324
H 1.2553 0.4731 -0.5839
H -0.6075 0.5392 -2.9950

Structure: c1ccc2c(c1)CCN[C@H]2CCC[C@H]1CCCCOC1

24
C10H13N
H 1.0297 -0.6658 -3.0311
H 2.1698 2.3055 2.5578
C -0.7227 0.6324 2.0216
H 2.7919 1.0422 0.5320
H -2.7159 -1.1136 -1.4430
C 1.8008 0.9283 0.9527
H 1.2592 -1.7595 -0.7445
H -1.1872 -1.0274 -3.0872
H 2.3545 -0.4367 -1.1233
C -0.3841 -0.0871 0.8771
C 1.4535 1.6412 2.0954
H -1.0335 -2.0293 0.2298
C 1.3132 -0.6803 -0.9090
C 0.4738 -0.3581 -2.1453
H -0.1036 2.0392 3.5206
C 0.1832 1.4924 2.6334
H -1.7142 0.5139 2.4403
H 0.3308 0.7314 -2.2022
N -0.7875 -1.0866 -2.1610
C 0.9005 0.0636 0.3329
H -2.3026 -0.9825 0.8509
H -1.9368 0.4615 -1.2454
C -1.7738 -0.6254 -1.1932
C -1.3989 -0.9991 0.2407

Structure: c1ccc2c(c1)CCNCC2